Conformers (computed, isolated molecules, atoms numbered as in the SMILES, hydrogens last, from a machine-learned potential, ±0.1 kcal/mol)

CP(C)[C@H]1C[C@@H]1c1ccccc1:

conformer	shape	energy above the lowest (kcal/mol)
1	C1-P2-C4-C5 96°; C5-C6-C7-C8 54°	0.00
2	C1-P2-C4-C5 98°; C5-C6-C7-C8 66°	0.07
3	C1-P2-C4-C5 97°; C5-C6-C7-C8 73°	0.13
4	C1-P2-C4-C5 -135°; C5-C6-C7-C8 -139°	1.78
5	C1-P2-C4-C5 -30°; C5-C6-C7-C8 -160°	2.14

CS(=O)(=O)[C@H]1C[C@H]1B(O)O:

conformer	shape	energy above the lowest (kcal/mol)
1	C1-S2-C5-C6 -140°; C6-C7-B8-O9 43°; C7-B8-O9-H18 4°; C7-B8-O10-H19 177°; hydrogen bond O9-H···O4 1.81 Å	0.00
2	C1-S2-C5-C6 -153°; C6-C7-B8-O9 -40°; C7-B8-O9-H18 10°; C7-B8-O10-H19 177°	2.95
3	C1-S2-C5-C6 -139°; C6-C7-B8-O9 43°; C7-B8-O9-H18 3°; C7-B8-O10-H19 0°; hydrogen bond O9-H···O4 1.82 Å	3.29

CS(=O)(=O)[C@H]1C[C@@H]1B(O)O:

conformer	shape	energy above the lowest (kcal/mol)
1	C1-S2-C5-C6 82°; C6-C7-B8-O9 -30°; C7-B8-O9-H18 -179°; C7-B8-O10-H19 2°	0.00
2	C1-S2-C5-C6 -150°; C6-C7-B8-O9 139°; C7-B8-O9-H18 -1°; C7-B8-O10-H19 179°	0.45
3	C1-S2-C5-C6 -146°; C6-C7-B8-O9 -34°; C7-B8-O9-H18 180°; C7-B8-O10-H19 -179°	2.98
4	C1-S2-C5-C6 -149°; C6-C7-B8-O9 -33°; C7-B8-O9-H18 2°; C7-B8-O10-H19 -1°	4.39

CS(=O)(=O)[C@H]1C[C@H]1C(F)F:

conformer	shape	energy above the lowest (kcal/mol)
1	C1-S2-C5-C6 -150°; C6-C7-C8-F9 -92°	0.00
2	C1-S2-C5-C6 83°; C6-C7-C8-F9 -86°	2.13
3	C1-S2-C5-C6 12°; C6-C7-C8-F9 -100°	4.73
4	C1-S2-C5-C6 -130°; C6-C7-C8-F9 35°	5.05
5	C1-S2-C5-C6 121°; C6-C7-C8-F9 -99°	5.73

CS(=O)(=O)[C@H]1C[C@@H]1[C@H]1CO1:

conformer	shape	energy above the lowest (kcal/mol)
1	C1-S2-C5-C6 81°; C6-C7-C8-C9 -117°	0.00
2	C1-S2-C5-C6 -151°; C6-C7-C8-C9 -117°	1.07
3	C1-S2-C5-C6 80°; C6-C7-C8-C9 -12°	2.79
4	C1-S2-C5-C6 -148°; C6-C7-C8-C9 -9°	3.05
5	C1-S2-C5-C6 -21°; C6-C7-C8-C9 -117°	4.70

CS(=O)(=O)[C@H]1C[C@@H]1[C@@H]1CO1:

conformer	shape	energy above the lowest (kcal/mol)
1	C1-S2-C5-C6 80°; C6-C7-C8-C9 46°	0.00
2	C1-S2-C5-C6 -150°; C6-C7-C8-C9 44°	0.53
3	C1-S2-C5-C6 -148°; C6-C7-C8-C9 -56°	1.67
4	C1-S2-C5-C6 82°; C6-C7-C8-C9 172°	1.73